Computed electron affinities of radicals (isolated molecules, 298.15 K, ±2 kJ/mol)

radical: anion, electron affinity (kJ/mol)
- CC(C)C1CN(C[O])CCO1: CC(C)C1CN(C[O-])CCO1, 215.5
- CC(C)C1CN(C([NH])=O)CCO1: CC(C)C1CN(C([NH-])=O)CCO1, 268.2